# Conformers (calculated, isolated molecules, atoms numbered as in the SMILES, hydrogens last, ±0.1 kcal/mol)

## CCCC(=C=O)NC(C)=O

conformer: shape | relative energy (kcal/mol)
- 1: C1-C2-C3-C4 -64°; C2-C3-C4-C5 112°; C3-C4-N7-C8 178°; C4-N7-C8-C9 178° | 0.00
- 2: C1-C2-C3-C4 61°; C2-C3-C4-C5 -114°; C3-C4-N7-C8 -178°; C4-N7-C8-C9 -179° | 0.00
- 3: C1-C2-C3-C4 179°; C2-C3-C4-C5 115°; C3-C4-N7-C8 180°; C4-N7-C8-C9 -180° | 0.34
- 4: C1-C2-C3-C4 61°; C2-C3-C4-C5 100°; C3-C4-N7-C8 -179°; C4-N7-C8-C9 -180° | 0.76
- 5: C1-C2-C3-C4 74°; C2-C3-C4-C5 -110°; C3-C4-N7-C8 -108°; C4-N7-C8-C9 -2° | 1.96

## COc1ccc(C(=O)CC(=O)Cl)cc1

- 1: C1-O2-C3-C4 -1°; C5-C6-C7-O8 -172°; C6-C7-C9-C10 62°; C7-C9-C10-O11 -125° | 0.00
- 2: C1-O2-C3-C4 179°; C5-C6-C7-O8 5°; C6-C7-C9-C10 65°; C7-C9-C10-O11 -121° | 0.01
- 3: C1-O2-C3-C4 0°; C5-C6-C7-O8 -6°; C6-C7-C9-C10 -62°; C7-C9-C10-O11 125° | 0.17
- 4: C1-O2-C3-C4 -1°; C5-C6-C7-O8 4°; C6-C7-C9-C10 65°; C7-C9-C10-O11 -123° | 0.19
- 5: C1-O2-C3-C4 1°; C5-C6-C7-O8 -1°; C6-C7-C9-C10 -175°; C7-C9-C10-O11 -101° | 0.44